**Calculated conformers (isolated molecules, atoms numbered as in the SMILES, hydrogens last, machine-learned potential, ±0.4 kJ/mol)**

CC(=O)NC[C@H](CCC#N)C(C)C:

conformer	shape	relative energy (kJ/mol)
1	C1-C2-N4-C5 179°; C2-N4-C5-C6 120°; N4-C5-C6-C7 -82°; C5-C6-C7-C8 55°; C6-C7-C8-C9 53°	0.00
2	C1-C2-N4-C5 172°; C2-N4-C5-C6 111°; N4-C5-C6-C7 52°; C5-C6-C7-C8 60°; C6-C7-C8-C9 -81°	2.77
3	C1-C2-N4-C5 -179°; C2-N4-C5-C6 78°; N4-C5-C6-C7 -158°; C5-C6-C7-C8 80°; C6-C7-C8-C9 -172°	4.60
4	C1-C2-N4-C5 -179°; C2-N4-C5-C6 -76°; N4-C5-C6-C7 -61°; C5-C6-C7-C8 -48°; C6-C7-C8-C9 78°	6.86
5	C1-C2-N4-C5 178°; C2-N4-C5-C6 77°; N4-C5-C6-C7 -166°; C5-C6-C7-C8 63°; C6-C7-C8-C9 -91°	10.33

C=C[C@H](F)OC=N:

conformer	shape	relative energy (kJ/mol)
1	C1-C2-C3-F4 -118°; C2-C3-O5-C6 -160°; C3-O5-C6-N7 2°	0.00
2	C1-C2-C3-F4 -4°; C2-C3-O5-C6 -158°; C3-O5-C6-N7 3°	1.34
3	C1-C2-C3-F4 -130°; C2-C3-O5-C6 -93°; C3-O5-C6-N7 2°	2.64
4	C1-C2-C3-F4 -2°; C2-C3-O5-C6 -85°; C3-O5-C6-N7 5°	3.92
5	C1-C2-C3-F4 -117°; C2-C3-O5-C6 -167°; C3-O5-C6-N7 -176°	8.47